Enthalpies of homolysis of CC(=O)NCCCBr (calculated, gas phase, 298.15 K, machine-learned potential, ±0.5 kcal/mol):

bond,radicals formed,enthalpy of homolysis (kcal/mol)
C-C,[CH3] + O=[C]NCCCBr,88.6
C-N,C[C]=O + [NH]CCCBr,96.5
C-N,CC([NH])=O + [CH2]CCBr,97.1
C-C,[CH2]NC(C)=O + [CH2]CBr,82.5
C-C,[CH2]CNC(C)=O + [CH2]Br,91.7
C-Br,[CH2]CCNC(C)=O + [Br],72.4
C-H,[CH2]C(=O)NCCCBr + [H],98.4
N-H,CC(=O)[N]CCCBr + [H],107.5
C-H,CC(=O)N[CH]CCBr + [H],93.9
C-H,CC(=O)NC[CH]CBr + [H],97.0
C-H,CC(=O)NCC[CH]Br + [H],99.0